# Vibrations (calculated, gas phase, harmonic)

## CC(=O)N[C@]1(C(N)=O)CSC[C@@H]1C(C)(C)CP(C)C, C13H25N2O2PS

Frequencies (harmonic, cm-1): 36, 43, 52, 66, 81, 90, 94, 109, 117, 142, 168, 186, 195, 204, 221, 229, 248, 258, 269, 283, 290, 302, 312, 337, 344, 354, 380, 389, 402, 412, 466, 493, 526, 570, 590, 616, 628, 646, 686, 695, 721, 727, 759, 764, 767, 793, 810, 835, 839, 854, 896, 924, 945, 950, 952, 958, 968, 997, 1017, 1026, 1048, 1058, 1074, 1074, 1112, 1122, 1183, 1192, 1202, 1215, 1221, 1266, 1285, 1296, 1302, 1310, 1314, 1330, 1370, 1390, 1395, 1401, 1408, 1420, 1449, 1468, 1468, 1470, 1477, 1477, 1480, 1483, 1491, 1494, 1504, 1511, 1525, 1543, 1630, 1727, 1755, 3019, 3023, 3023, 3029, 3041, 3043, 3054, 3083, 3088, 3097, 3103, 3107, 3107, 3109, 3111, 3123, 3124, 3134, 3138, 3146, 3151, 3158, 3552, 3556, 3708
Zero-point energy: 986 kJ/mol
Entropy at 298.15 K (vibrations below 60 cm^-1 counted as 60): 649.8 J/(mol K)
Rotational constants (GHz): 0.439, 0.233, 0.215

## C=C[C@H](OC/C=C\N(C)C)c1ccc(C#N)cc1, C15H18N2O

Frequencies (harmonic, cm-1): 15, 26, 50, 52, 61, 91, 100, 128, 139, 153, 196, 218, 225, 244, 269, 280, 329, 337, 391, 408, 411, 421, 452, 512, 535, 554, 555, 602, 650, 654, 683, 749, 758, 773, 847, 852, 857, 863, 951, 959, 969, 977, 996, 1005, 1014, 1024, 1040, 1069, 1093, 1095, 1105, 1126, 1129, 1139, 1174, 1196, 1218, 1229, 1259, 1294, 1302, 1308, 1317, 1330, 1333, 1382, 1405, 1419, 1445, 1450, 1454, 1464, 1487, 1491, 1506, 1514, 1535, 1542, 1544, 1614, 1659, 1692, 1700, 2280, 2960, 2979, 2986, 2999, 3075, 3078, 3080, 3129, 3145, 3151, 3151, 3172, 3180, 3184, 3193, 3208, 3209, 3243
Zero-point energy: 788 kJ/mol
Entropy at 298.15 K (vibrations below 60 cm^-1 counted as 60): 581.4 J/(mol K)
Rotational constants (GHz): 0.488, 0.273, 0.196

## C#CN(C(=O)O)c1ccc(OC)cc1, C10H9NO3

Frequencies (harmonic, cm-1): 37, 56, 82, 105, 115, 153, 192, 248, 268, 316, 365, 379, 425, 447, 472, 495, 529, 533, 551, 575, 613, 648, 676, 706, 729, 774, 816, 820, 846, 948, 972, 995, 1034, 1083, 1131, 1178, 1183, 1197, 1213, 1221, 1290, 1306, 1337, 1354, 1432, 1462, 1481, 1507, 1518, 1556, 1639, 1665, 1812, 2211, 3023, 3091, 3160, 3198, 3213, 3218, 3232, 3473, 3807
Zero-point energy: 455 kJ/mol
Entropy at 298.15 K (vibrations below 60 cm^-1 counted as 60): 473.4 J/(mol K)
Rotational constants (GHz): 1.635, 0.371, 0.316

## CCn1cc([Si](C)(C)C)nc1C#CC[C@]1(S(N)(=O)=O)C[C@H]1NN, C14H25N5O2SSi

Frequencies (harmonic, cm-1): 9, 16, 21, 24, 29, 53, 70, 96, 100, 114, 123, 135, 148, 152, 163, 169, 182, 185, 190, 192, 211, 228, 236, 265, 270, 284, 298, 320, 327, 351, 363, 389, 394, 426, 433, 458, 468, 493, 536, 548, 561, 590, 624, 637, 649, 662, 678, 680, 705, 707, 724, 725, 768, 773, 790, 791, 800, 832, 865, 866, 868, 902, 923, 934, 969, 976, 981, 991, 1016, 1039, 1075, 1080, 1110, 1116, 1118, 1151, 1166, 1182, 1209, 1232, 1236, 1246, 1270, 1287, 1288, 1295, 1302, 1310, 1326, 1342, 1391, 1395, 1403, 1411, 1421, 1452, 1456, 1460, 1462, 1468, 1468, 1470, 1478, 1487, 1496, 1498, 1508, 1514, 1538, 1551, 1606, 1682, 2303, 3026, 3028, 3028, 3046, 3046, 3071, 3097, 3109, 3110, 3111, 3113, 3114, 3114, 3116, 3131, 3137, 3139, 3147, 3245, 3256, 3446, 3466, 3523, 3558, 3588
Zero-point energy: 1032 kJ/mol
Entropy at 298.15 K (vibrations below 60 cm^-1 counted as 60): 741.8 J/(mol K)
Rotational constants (GHz): 0.314, 0.134, 0.113

## COc1ccc(-c2cccc(C(F)(F)F)c2)cc1, C14H11F3O

Frequencies (harmonic, cm-1): 4, 46, 49, 72, 104, 133, 164, 207, 238, 254, 271, 322, 341, 350, 392, 424, 448, 462, 488, 525, 552, 582, 590, 639, 661, 666, 716, 723, 740, 800, 816, 827, 844, 852, 926, 939, 957, 979, 1002, 1016, 1027, 1056, 1085, 1098, 1119, 1131, 1178, 1183, 1190, 1199, 1209, 1213, 1283, 1291, 1304, 1333, 1340, 1352, 1370, 1438, 1477, 1481, 1507, 1518, 1524, 1561, 1621, 1640, 1661, 1663, 3024, 3093, 3162, 3181, 3182, 3186, 3200, 3201, 3207, 3217, 3222
Zero-point energy: 575 kJ/mol
Entropy at 298.15 K (vibrations below 60 cm^-1 counted as 60): 518.7 J/(mol K)
Rotational constants (GHz): 1.010, 0.172, 0.154

## CN(C)c1nncc(SC(=O)CS(N)(=O)=O)c1S(C)(=O)=O, C9H14N4O5S3

Frequencies (harmonic, cm-1): 23, 31, 45, 68, 78, 88, 94, 111, 134, 142, 164, 181, 208, 216, 224, 235, 255, 264, 269, 279, 303, 315, 327, 350, 370, 392, 401, 424, 427, 476, 490, 508, 516, 539, 554, 564, 571, 601, 618, 638, 660, 745, 782, 784, 811, 852, 910, 919, 940, 976, 982, 995, 1043, 1071, 1081, 1082, 1121, 1127, 1161, 1181, 1186, 1190, 1196, 1213, 1252, 1260, 1283, 1356, 1364, 1396, 1420, 1435, 1442, 1448, 1452, 1457, 1488, 1490, 1507, 1510, 1533, 1540, 1568, 1598, 1754, 3004, 3026, 3068, 3081, 3091, 3104, 3148, 3159, 3163, 3169, 3211, 3219, 3486, 3657
Zero-point energy: 668 kJ/mol
Entropy at 298.15 K (vibrations below 60 cm^-1 counted as 60): 644.2 J/(mol K)
Rotational constants (GHz): 0.459, 0.174, 0.153